Enthalpies of isomers, calculated (gas phase, 298.15 K)

C14H13NO2 (±1.1 kJ/mol):

isomer: relative enthalpy (kJ/mol)
c1ccc(O[C@H]2C[N@@]2Oc2ccccc2)cc1: 12
c1ccc(O[C@H]2C[N@]2Oc2ccccc2)cc1: 0

C9H11NS (±0.9 kJ/mol):

NC/C=C\c1cccc(S)c1: 7
NC/C=C/c1cccc(S)c1: 0

C5H4F4N2 (±2 kJ/mol):

FCc1cc(C(F)(F)F)n[nH]1: 35
FC(F)C(F)(F)c1c[nH]cn1: 0

C3H7NO (±1 kJ/mol):

C/C=N/CO: 54
C/C(O)=C/N: 26
C1CNOC1: 185
CC(=O)CN: 0

C15H22F2N6O (±1.4 kJ/mol):

CN[C@]1(/N=C/CNc2cnnnc2)CC[C@]2(C(F)F)OCC[C@H]2C1: 24
CN[C@]1(/N=C/CNc2cnnnc2)CC[C@@]2(C(F)F)OCC[C@H]2C1: 0
CN[C@]1(/N=C/CNc2cnnnc2)CC[C@@]2(C(F)F)OCC[C@@H]2C1: 21
CN[C@]1(/N=C\CNc2cnnnc2)CC[C@]2(C(F)F)OCC[C@H]2C1: 64

C16H28OS2 (±1.2 kJ/mol):

CS[C@H]1CC[C@@H](SCC2CCC2)[C@H]2CCCC[C@H]2O1: 0
CS[C@H]1CC[C@@H](SCC2CCC2)[C@H]2CCCC[C@@H]2O1: 7
CS[C@H]1CC[C@H](SCC2CCC2)[C@@H]2CCCC[C@H]2O1: 0
CS[C@H]1CC[C@H](SCC2CCC2)[C@@H]2CCCC[C@@H]2O1: 16